Bond strengths of C=CCC(=O)NCSC (calculated, gas phase, 298.15 K, ±0.02 eV)

bond: radicals formed | bond dissociation enthalpy (eV)
C-C: [CH]=C (vinyl radical) + [CH2]C(=O)NCSC | 4.219
C-C: [CH2]C=C (allyl radical) + CSCN[C]=O | 3.194
C-N: C=CC[C]=O + CSC[NH] | 4.229
C-N: C=CCC([NH])=O + [CH2]SC | 3.933
C-S: [CH2]NC(=O)CC=C + C[S] | 2.921
C-S: C=CCC(=O)NC[S] + [CH3] (methyl radical) | 3.260
C-H: [CH]=CCC(=O)NCSC + [H] (hydrogen atom) | 4.830
C-H: C=[C]CC(=O)NCSC + [H] (hydrogen atom) | 4.690
C-H: C=C[CH]C(=O)NCSC + [H] (hydrogen atom) | 3.567
N-H: C=CCC(=O)[N]CSC + [H] (hydrogen atom) | 4.701
C-H: C=CCC(=O)N[CH]SC + [H] (hydrogen atom) | 3.965
C-H: [CH2]SCNC(=O)CC=C + [H] (hydrogen atom) | 4.091